A distorted molecule, calculated positions (Å) and forces (eV/Å, ±0.009). Atoms in the order of the SMILES, hydrogens last

C=Cc1ccnc(N)n1:

Energy above the relaxed shape: 6.779 eV

16
positions, forces
C -2.233 1.554 -0.244 -5.216 14.712 -3.110
C -1.995 0.446 0.079 0.349 -12.845 3.231
C -0.626 -0.100 0.096 -17.828 -14.185 3.043
C -0.667 -1.545 0.167 13.366 5.035 -0.738
C 0.871 -1.983 0.272 -3.373 -2.211 0.780
N 1.955 -1.177 0.231 -3.389 2.046 -1.996
C 1.485 0.039 -0.191 4.857 3.719 1.623
N 2.739 1.049 -0.428 -1.412 -9.029 -0.233
N 0.190 0.627 -0.101 19.513 10.476 -4.042
H -3.344 1.981 -0.324 2.526 -1.046 0.073
H -1.466 2.346 -0.339 -0.395 -0.674 -0.224
H -2.820 -0.312 0.186 0.909 0.750 0.104
H -1.323 -2.190 0.339 -5.758 -4.890 1.272
H 1.195 -3.070 0.491 -1.108 1.658 -0.354
H 3.604 0.528 -0.009 -2.423 2.186 -0.763
H 2.392 1.897 -0.266 -0.617 4.296 1.335